Computed geometry (isolated molecules, Å, at the energy minimum)

O=C=C(Cc1cccs1)C(F)F, C8H6F2OS

18
O=C=C(Cc1cccs1)C(F)F C8H6F2OS
O -0.933 0.720 2.443
C -0.723 1.082 1.362
C -0.492 1.507 0.135
C 0.082 0.594 -0.928
C 0.226 -0.819 -0.457
C 1.345 -1.426 0.042
C 1.112 -2.765 0.459
C -0.185 -3.148 0.271
S -1.121 -1.889 -0.412
C -0.793 2.923 -0.181
F 0.327 3.559 -0.632
F -1.693 3.005 -1.203
H -0.561 0.643 -1.808
H 1.063 0.966 -1.225
H 2.300 -0.926 0.106
H 1.868 -3.411 0.875
H -0.636 -4.101 0.489
H -1.186 3.487 0.663

Rotational constants (GHz): 1.620, 0.452, 0.438

O=C=C(Cc1ccncc1)C(F)(F)F, C9H6F3NO

20
O=C=C(Cc1ccncc1)C(F)(F)F C9H6F3NO
O 0.768 1.793 1.959
C 0.527 0.675 1.790
C 0.245 -0.598 1.583
C -0.064 -1.153 0.210
C -0.143 -0.070 -0.829
C 0.945 0.243 -1.636
C 0.826 1.274 -2.561
N -0.283 1.998 -2.726
C -1.321 1.696 -1.942
C -1.301 0.685 -0.990
C 0.245 -1.509 2.754
F 1.130 -2.506 2.608
F -0.949 -2.098 2.924
F 0.542 -0.867 3.887
H 0.705 -1.876 -0.064
H -1.014 -1.687 0.260
H 1.872 -0.308 -1.553
H 1.660 1.529 -3.201
H -2.214 2.290 -2.087
H -2.177 0.489 -0.387

Rotational constants (GHz): 1.568, 0.365, 0.348

O=C=C(Cc1ccncc1)OC(F)(F)F, C9H6F3NO2

21
O=C=C(Cc1ccncc1)OC(F)(F)F C9H6F3NO2
O 1.769 -0.476 -1.971
C 1.178 0.316 -1.363
C 0.493 1.220 -0.677
C -0.269 0.918 0.577
C -0.173 -0.546 0.909
C 0.855 -1.040 1.704
C 0.929 -2.407 1.940
N 0.065 -3.294 1.441
C -0.916 -2.812 0.674
C -1.075 -1.463 0.380
O 0.611 2.555 -1.094
C -0.294 2.935 -2.029
F -0.117 4.220 -2.254
F -1.550 2.738 -1.628
F -0.139 2.273 -3.173
H -1.313 1.206 0.446
H 0.141 1.518 1.392
H 1.588 -0.372 2.137
H 1.719 -2.811 2.560
H -1.609 -3.542 0.276
H -1.892 -1.136 -0.249

Rotational constants (GHz): 1.498, 0.301, 0.291

O=C=C(F)CC1CC1, C6H7FO

15
O=C=C(F)CC1CC1 C6H7FO
O 0.644 -3.193 -1.826
C 0.892 -2.083 -1.563
C 1.173 -0.841 -1.216
F 1.663 -0.010 -2.174
C 0.958 -0.256 0.134
C -0.079 0.840 0.137
C -0.807 1.144 1.413
C -1.525 0.471 0.272
H 1.913 0.124 0.508
H 0.647 -1.056 0.811
H 0.148 1.681 -0.503
H -0.567 0.541 2.277
H -1.048 2.173 1.630
H -1.760 -0.578 0.378
H -2.254 1.045 -0.278

Rotational constants (GHz): 3.681, 1.173, 1.003